Enthalpies of isomers (calculated, gas phase, 298.15 K)

C9H13NO4 (±0.2 kcal/mol)

isomer,ΔH relative to the lowest isomer listed (kcal/mol)
C=C[C@H](CC(=O)O)OC/C=C/C(N)=O,0.0
C=C[C@H](CC(=O)O)OC/C=C\C(N)=O,0.8

C12H12O (±0.6 kcal/mol)

isomer,ΔH relative to the lowest isomer listed (kcal/mol)
C[C@H](c1ccccc1)c1ccco1,0.0
C=C/C=C/[C@H](C=O)c1ccccc1,18.4
CC#C/C=C\[C@H](O)c1ccccc1,37.2
C#CC/C=C/[C@H](O)c1ccccc1,44.1

C13H19N3OS2 (±0.3 kcal/mol)

isomer,ΔH relative to the lowest isomer listed (kcal/mol)
NC(=O)[C@H]1CCN[C@H](SC/C=C\c2cncs2)CC1,0.0
NC(=O)[C@H]1CCN[C@@H](SC/C=C/c2cncs2)CC1,1.7
NC(=O)[C@H]1CCN[C@H](SC/C=C/c2cncs2)CC1,3.2
NC(=O)[C@H]1CCN[C@@H](SC/C=C\c2cncs2)CC1,4.9

C8H9ClN2O2 (±0.6 kcal/mol)

isomer,ΔH relative to the lowest isomer listed (kcal/mol)
NC(=O)COc1cc(Cl)ccc1N,0.0
O=C(O)[C@H](NCCl)c1ccncc1,1.1
Nc1ccc([C@H](NCl)C(=O)O)cc1,16.8
COC(=O)c1cc(NN)ccc1Cl,28.2

C13H15BrN4OS (±0.3 kcal/mol)

isomer,ΔH relative to the lowest isomer listed (kcal/mol)
C=Cc1ccc([C@H](Br)[C@@H](O)NC)c(Cc2nnsn2)c1,0.0
C=Cc1ccc([C@H](Br)[C@H](O)NC)c(Cc2nnsn2)c1,0.5

C14H20N6OS (±0.3 kcal/mol)

isomer,ΔH relative to the lowest isomer listed (kcal/mol)
CN[C@H]1C[C@H](C#N)CS[C@H](/N=N/[C@@]2(C#N)CC[C@H]2C(N)=O)C1,0.0
CN[C@H]1C[C@H](C#N)CS[C@@H](/N=N/[C@]2(C#N)CC[C@@H]2C(N)=O)C1,0.4
CN[C@H]1C[C@H](C#N)CS[C@@H](/N=N/[C@@]2(C#N)CC[C@@H]2C(N)=O)C1,2.3